# Deprotonation enthalpies, calculated (gas phase, 298.15 K, from a machine-learned potential, ±0.5 kcal/mol)

## COC(=O)CN(C)C

| ion formed | atom | deprotonation enthalpy (kcal/mol) |
| --- | --- | --- |
| COC(=O)[CH-]N(C)C | C | 370.4 |

## COC(=O)CNC(C)=O

| ion formed | atom | deprotonation enthalpy (kcal/mol) |
| --- | --- | --- |
| COC(=O)C[N-]C(C)=O | N | 356.3 |
| COC(=O)[CH-]NC(C)=O | C | 360.5 |
| [CH2-]C(=O)NCC(=O)OC | C | 373.7 |

## COC(=O)CN[N+](=O)[O-]

| ion formed | atom | deprotonation enthalpy (kcal/mol) |
| --- | --- | --- |
| COC(=O)C[N-][N+](=O)[O-] | N | 336.3 |
| COC(=O)[CH-]N[N+](=O)[O-] | C | 349.5 |

## COC(=O)CS

| ion formed | atom | deprotonation enthalpy (kcal/mol) |
| --- | --- | --- |
| COC(=O)C[S-] | S | 346.7 |
| COC(=O)[CH-]S | C | 359.7 |

## COCC(=O)OCC#N

| ion formed | atom | deprotonation enthalpy (kcal/mol) |
| --- | --- | --- |
| CO[CH-]C(=O)OCC#N | C | 357.6 |
| COCC(=O)O[CH-]C#N | C | 360.9 |

## COCC(=O)OCC=O

| ion formed | atom | deprotonation enthalpy (kcal/mol) |
| --- | --- | --- |
| COCC(=O)O[CH-]C=O | C | 354.5 |
| CO[CH-]C(=O)OCC=O | C | 360.7 |